Conformers, calculated (gas phase, atoms numbered as in the SMILES, hydrogens last, ±0.4 kJ/mol)

**C#C/C=C\CCO**

conformer  shape                                                     energy above the lowest (kJ/mol)
1          C3-C4-C5-C6 106°; C4-C5-C6-O7 -66°; C5-C6-O7-H15 49°      0.0
2          C3-C4-C5-C6 -118°; C4-C5-C6-O7 -63°; C5-C6-O7-H15 176°    1.7
3          C3-C4-C5-C6 109°; C4-C5-C6-O7 176°; C5-C6-O7-H15 64°      2.9
4          C3-C4-C5-C6 -102°; C4-C5-C6-O7 -61°; C5-C6-O7-H15 74°     3.3
5          C3-C4-C5-C6 -109°; C4-C5-C6-O7 -175°; C5-C6-O7-H15 -177°  3.8

**O=C(NCCl)c1cccc(C2CC2)c1**

conformer  shape                                                                       energy above the lowest (kJ/mol)
1          O1-C2-N3-C4 12°; C2-N3-C4-Cl5 92°; O1-C2-C6-C7 -155°; C9-C10-C11-C12 -143°  0.0
2          O1-C2-N3-C4 10°; C2-N3-C4-Cl5 94°; O1-C2-C6-C7 -154°; C9-C10-C11-C12 35°    0.9
3          O1-C2-N3-C4 12°; C2-N3-C4-Cl5 93°; O1-C2-C6-C7 26°; C9-C10-C11-C12 37°      1.6
4          O1-C2-N3-C4 8°; C2-N3-C4-Cl5 86°; O1-C2-C6-C7 156°; C9-C10-C11-C12 -56°     4.0
5          O1-C2-N3-C4 -11°; C2-N3-C4-Cl5 -93°; O1-C2-C6-C7 -24°; C9-C10-C11-C12 133°  5.0

**CC[C@@H]1CCC[C@H](C2CC2)C1**

conformer  shape                                                                          energy above the lowest (kJ/mol)
1          C1-C2-C3-C4 -174°; C6-C7-C8-C9 153°; C2 on C3 equatorial; C8 on C7 equatorial  0.0
2          C1-C2-C3-C4 -62°; C6-C7-C8-C9 83°; C2 on C3 equatorial; C8 on C7 equatorial    0.1
3          C1-C2-C3-C4 63°; C6-C7-C8-C9 154°; C2 on C3 equatorial; C8 on C7 equatorial    3.5
4          C1-C2-C3-C4 -63°; C6-C7-C8-C9 -81°; C2 on C3 equatorial; C8 on C7 equatorial   7.1
5          C1-C2-C3-C4 -174°; C6-C7-C8-C9 28°; C2 on C3 equatorial; C8 on C7 equatorial   7.1

**O=C(CF)/N=C/c1ccccc1**

conformer  shape                                               energy above the lowest (kJ/mol)
1          O1-C2-C3-F4 0°; O1-C2-N5-C6 -1°; N5-C6-C7-C8 -179°  0.0
2          O1-C2-C3-F4 -161°; O1-C2-N5-C6 53°; N5-C6-C7-C8 0°  0.8

**O=C(CF)/N=C\c1ccccc1**

conformer  shape                                                  energy above the lowest (kJ/mol)
1          O1-C2-C3-F4 -168°; O1-C2-N5-C6 102°; N5-C6-C7-C8 159°  0.0
2          O1-C2-C3-F4 5°; O1-C2-N5-C6 -96°; N5-C6-C7-C8 18°      3.2

**O=C(/C=C/C(F)(F)F)CC1CCC1**

conformer  shape                                                                     energy above the lowest (kJ/mol)
1          O1-C2-C3-C4 0°; C3-C4-C5-F6 120°; O1-C2-C9-C10 3°; C2-C9-C10-C11 174°     0.0
2          O1-C2-C3-C4 178°; C3-C4-C5-F6 0°; O1-C2-C9-C10 3°; C2-C9-C10-C11 174°     1.1
3          O1-C2-C3-C4 2°; C3-C4-C5-F6 121°; O1-C2-C9-C10 -105°; C2-C9-C10-C11 171°  2.0
4          O1-C2-C3-C4 1°; C3-C4-C5-F6 121°; O1-C2-C9-C10 -3°; C2-C9-C10-C11 -74°    3.2